Tautomeric equilibria, calculated (isolated molecules, 298.15 K, from a machine-learned potential, ±0.02 eV)

tautomer A	tautomer B	ΔH (A to B) (eV)	ΔG (A to B) (eV)	B at equilibrium (%)
COOC1=CCC(=O)C=C1	COOc1ccc(O)cc1	-0.700	-0.678	>99
COP(=O)(OC)OC1=CCC(=O)C=C1	COP(=O)(OC)Oc1ccc(O)cc1	-0.764	-0.736	>99
COC1=CCC(=O)C=C1	COc1ccc(O)cc1	-0.660	-0.641	>99
COC1=CCC(=S)C=C1	COc1ccc(S)cc1	-1.010	-1.034	>99
CS(=O)(=O)c1ccc(C(=N)O)cc1	CS(=O)(=O)c1ccc(C(N)=O)cc1	-0.499	-0.510	>99
CS(=O)(=O)C1=CCC(=S)C=C1	CS(=O)(=O)c1ccc(S)cc1	-1.111	-1.116	>99